Conformers, calculated (isolated molecules, atoms numbered as in the SMILES, hydrogens last, ±0.1 kcal/mol)

C(=C\c1ccco1)/Oc1ccccc1

conformer	shape	relative energy (kcal/mol)
1	C1-C2-C3-C4 180°; C2-C1-O8-C9 155°; C1-O8-C9-C10 155°	0.00
2	C1-C2-C3-C4 179°; C2-C1-O8-C9 1°; C1-O8-C9-C10 87°	0.69
3	C1-C2-C3-C4 6°; C2-C1-O8-C9 -154°; C1-O8-C9-C10 27°	1.62
4	C1-C2-C3-C4 20°; C2-C1-O8-C9 1°; C1-O8-C9-C10 90°	2.20

C=CC[C@@H]1COC(=O)[C@@H]1[S@@](C)=O

conformer	shape	relative energy (kcal/mol)
1	C1-C2-C3-C4 116°; C2-C3-C4-C5 -68°; C7-C9-S10-C11 73°	0.00
2	C1-C2-C3-C4 105°; C2-C3-C4-C5 -175°; C7-C9-S10-C11 68°	0.88
3	C1-C2-C3-C4 -115°; C2-C3-C4-C5 53°; C7-C9-S10-C11 71°	0.95
4	C1-C2-C3-C4 -107°; C2-C3-C4-C5 -67°; C7-C9-S10-C11 73°	1.10
5	C1-C2-C3-C4 120°; C2-C3-C4-C5 52°; C7-C9-S10-C11 71°	1.11

C=CC[C@@H]1COC(=O)[C@@H]1[S@](C)=O

conformer	shape	relative energy (kcal/mol)
1	C1-C2-C3-C4 -120°; C2-C3-C4-C5 -174°; C7-C9-S10-C11 61°	0.00
2	C1-C2-C3-C4 115°; C2-C3-C4-C5 -64°; C7-C9-S10-C11 60°	0.10
3	C1-C2-C3-C4 112°; C2-C3-C4-C5 -178°; C7-C9-S10-C11 61°	0.33
4	C1-C2-C3-C4 9°; C2-C3-C4-C5 -175°; C7-C9-S10-C11 61°	0.44
5	C1-C2-C3-C4 -8°; C2-C3-C4-C5 -70°; C7-C9-S10-C11 59°	0.98

C=CC[C@@H]1COC(=O)[C@H]1[S@](C)=O

conformer	shape	relative energy (kcal/mol)
1	C1-C2-C3-C4 8°; C2-C3-C4-C5 -178°; C7-C9-S10-C11 -78°	0.00
2	C1-C2-C3-C4 116°; C2-C3-C4-C5 -62°; C7-C9-S10-C11 -77°	0.23
3	C1-C2-C3-C4 117°; C2-C3-C4-C5 -69°; C7-C9-S10-C11 -77°	0.27
4	C1-C2-C3-C4 114°; C2-C3-C4-C5 58°; C7-C9-S10-C11 -77°	0.76